# Bond dissociation enthalpy by substituent, computed (gas phase, 298.15 K, machine-learned potential, ±2 kJ/mol)

| substituent | molecule | product | bond dissociation enthalpy (kJ/mol) |
| --- | --- | --- | --- |
| H | O=C(NC[N+](=O)[O-])c1ccccc1 | O=[C]c1ccccc1 + [NH]C[N+](=O)[O-] | 399.7 |
| ethyl | CCc1cccc(C(=O)NC[N+](=O)[O-])c1 | CCc1cccc([C]=O)c1 + [NH]C[N+](=O)[O-] | 400.3 |
| fluoro | O=C(NC[N+](=O)[O-])c1cccc(F)c1 | O=[C]c1cccc(F)c1 + [NH]C[N+](=O)[O-] | 400.3 |
| vinyl | C=Cc1cccc(C(=O)NC[N+](=O)[O-])c1 | C=Cc1cccc([C]=O)c1 + [NH]C[N+](=O)[O-] | 400.4 |
| isopropyl | CC(C)c1cccc(C(=O)NC[N+](=O)[O-])c1 | CC(C)c1cccc([C]=O)c1 + [NH]C[N+](=O)[O-] | 400.6 |
| bromo | O=C(NC[N+](=O)[O-])c1cccc(Br)c1 | O=[C]c1cccc(Br)c1 + [NH]C[N+](=O)[O-] | 400.6 |
| mercapto | O=C(NC[N+](=O)[O-])c1cccc(S)c1 | O=[C]c1cccc(S)c1 + [NH]C[N+](=O)[O-] | 400.6 |
| hydroxymethyl | O=C(NC[N+](=O)[O-])c1cccc(CO)c1 | O=[C]c1cccc(CO)c1 + [NH]C[N+](=O)[O-] | 400.7 |
| cyclopropyl | O=C(NC[N+](=O)[O-])c1cccc(C2CC2)c1 | O=[C]c1cccc(C2CC2)c1 + [NH]C[N+](=O)[O-] | 400.7 |
| tert-butyl | CC(C)(C)c1cccc(C(=O)NC[N+](=O)[O-])c1 | CC(C)(C)c1cccc([C]=O)c1 + [NH]C[N+](=O)[O-] | 400.8 |
| methylthio | CSc1cccc(C(=O)NC[N+](=O)[O-])c1 | CSc1cccc([C]=O)c1 + [NH]C[N+](=O)[O-] | 401.0 |
| amino | Nc1cccc(C(=O)NC[N+](=O)[O-])c1 | Nc1cccc([C]=O)c1 + [NH]C[N+](=O)[O-] | 401.3 |
| carbamoyl | NC(=O)c1cccc(C(=O)NC[N+](=O)[O-])c1 | NC(=O)c1cccc([C]=O)c1 + [NH]C[N+](=O)[O-] | 401.4 |
| hydroxy | O=C(NC[N+](=O)[O-])c1cccc(O)c1 | O=[C]c1cccc(O)c1 + [NH]C[N+](=O)[O-] | 401.5 |
| aminomethyl | NCc1cccc(C(=O)NC[N+](=O)[O-])c1 | NCc1cccc([C]=O)c1 + [NH]C[N+](=O)[O-] | 401.9 |
| dimethylamino | CN(C)c1cccc(C(=O)NC[N+](=O)[O-])c1 | CN(C)c1cccc([C]=O)c1 + [NH]C[N+](=O)[O-] | 401.9 |
| acetyl | CC(=O)c1cccc(C(=O)NC[N+](=O)[O-])c1 | CC(=O)c1cccc([C]=O)c1 + [NH]C[N+](=O)[O-] | 402.2 |
| methoxycarbonyl | COC(=O)c1cccc(C(=O)NC[N+](=O)[O-])c1 | COC(=O)c1cccc([C]=O)c1 + [NH]C[N+](=O)[O-] | 402.6 |
| carboxy | O=C(O)c1cccc(C(=O)NC[N+](=O)[O-])c1 | O=[C]c1cccc(C(=O)O)c1 + [NH]C[N+](=O)[O-] | 402.8 |
| methylsulfonyl | CS(=O)(=O)c1cccc(C(=O)NC[N+](=O)[O-])c1 | CS(=O)(=O)c1cccc([C]=O)c1 + [NH]C[N+](=O)[O-] | 404.1 |

| substituent | molecule | product | bond dissociation enthalpy (kJ/mol) |
| --- | --- | --- | --- |
| carbamoyl | C=Cc1cccc2ccc(C(N)=O)cc12 | C=Cc1cccc2c[c]c(C(N)=O)cc12 + [H] | 464.9 |
| tert-butyl | C=Cc1cccc2ccc(C(C)(C)C)cc12 | C=Cc1cccc2c[c]c(C(C)(C)C)cc12 + [H] | 466.0 |
| isopropyl | C=Cc1cccc2ccc(C(C)C)cc12 | C=Cc1cccc2c[c]c(C(C)C)cc12 + [H] | 468.8 |
| cyclopropyl | C=Cc1cccc2ccc(C3CC3)cc12 | C=Cc1cccc2c[c]c(C3CC3)cc12 + [H] | 469.0 |
| vinyl | C=Cc1ccc2cccc(C=C)c2c1 | C=Cc1[c]cc2cccc(C=C)c2c1 + [H] | 469.7 |
| acetyl | C=Cc1cccc2ccc(C(C)=O)cc12 | C=Cc1cccc2c[c]c(C(C)=O)cc12 + [H] | 470.8 |
| aminomethyl | C=Cc1cccc2ccc(CN)cc12 | C=Cc1cccc2c[c]c(CN)cc12 + [H] | 471.1 |
| acetamido | C=Cc1cccc2ccc(NC(C)=O)cc12 | C=Cc1cccc2c[c]c(NC(C)=O)cc12 + [H] | 472.2 |
| mercapto | C=Cc1cccc2ccc(S)cc12 | C=Cc1cccc2c[c]c(S)cc12 + [H] | 472.9 |
| methylthio | C=Cc1cccc2ccc(SC)cc12 | C=Cc1cccc2c[c]c(SC)cc12 + [H] | 474.2 |
| hydroxymethyl | C=Cc1cccc2ccc(CO)cc12 | C=Cc1cccc2c[c]c(CO)cc12 + [H] | 474.3 |
| hydroxy | C=Cc1cccc2ccc(O)cc12 | C=Cc1cccc2c[c]c(O)cc12 + [H] | 475.7 |
| methoxy | C=Cc1cccc2ccc(OC)cc12 | C=Cc1cccc2c[c]c(OC)cc12 + [H] | 476.9 |
| carboxy | C=Cc1cccc2ccc(C(=O)O)cc12 | C=Cc1cccc2c[c]c(C(=O)O)cc12 + [H] | 477.8 |
| bromo | C=Cc1cccc2ccc(Br)cc12 | C=Cc1cccc2c[c]c(Br)cc12 + [H] | 478.0 |
| acetoxy | C=Cc1cccc2ccc(OC(C)=O)cc12 | C=Cc1cccc2c[c]c(OC(C)=O)cc12 + [H] | 478.0 |
| formyl | C=Cc1cccc2ccc(C=O)cc12 | C=Cc1cccc2c[c]c(C=O)cc12 + [H] | 478.3 |
| cyano | C=Cc1cccc2ccc(C#N)cc12 | C=Cc1cccc2c[c]c(C#N)cc12 + [H] | 480.0 |
| fluoro | C=Cc1cccc2ccc(F)cc12 | C=Cc1cccc2c[c]c(F)cc12 + [H] | 482.1 |
| nitro | C=Cc1cccc2ccc([N+](=O)[O-])cc12 | C=Cc1cccc2c[c]c([N+](=O)[O-])cc12 + [H] | 484.1 |

| substituent | molecule | product | bond dissociation enthalpy (kJ/mol) |
| --- | --- | --- | --- |
| methylthio | COC(=O)C(C)CSC | COC(=O)[C](C)CSC + [H] | 373.2 |
| bromo | COC(=O)C(C)CBr | COC(=O)[C](C)CBr + [H] | 374.4 |
| H | COC(=O)C(C)C | COC(=O)[C](C)C + [H] | 377.2 |
| hydroxymethyl | COC(=O)C(C)CCO | COC(=O)[C](C)CCO + [H] | 377.3 |
| ethyl | CCCC(C)C(=O)OC | CCC[C](C)C(=O)OC + [H] | 379.5 |
| aminomethyl | COC(=O)C(C)CCN | COC(=O)[C](C)CCN + [H] | 379.9 |
| phenyl | COC(=O)C(C)Cc1ccccc1 | COC(=O)[C](C)Cc1ccccc1 + [H] | 380.2 |
| methyl | CCC(C)C(=O)OC | CC[C](C)C(=O)OC + [H] | 381.0 |
| chloro | COC(=O)C(C)CCl | COC(=O)[C](C)CCl + [H] | 381.2 |
| cyclopropyl | COC(=O)C(C)CC1CC1 | COC(=O)[C](C)CC1CC1 + [H] | 383.0 |
| methylsulfonyl | COC(=O)C(C)CS(C)(=O)=O | COC(=O)[C](C)CS(C)(=O)=O + [H] | 383.0 |
| acetyl | COC(=O)C(C)CC(C)=O | COC(=O)[C](C)CC(C)=O + [H] | 384.4 |
| nitro | COC(=O)C(C)C[N+](=O)[O-] | COC(=O)[C](C)C[N+](=O)[O-] + [H] | 384.6 |
| methoxy | COCC(C)C(=O)OC | COC[C](C)C(=O)OC + [H] | 384.9 |
| fluoro | COC(=O)C(C)CF | COC(=O)[C](C)CF + [H] | 385.9 |
| carboxy | COC(=O)C(C)CC(=O)O | COC(=O)[C](C)CC(=O)O + [H] | 386.0 |
| cyano | COC(=O)C(C)CC#N | COC(=O)[C](C)CC#N + [H] | 386.1 |
| hydroxy | COC(=O)C(C)CO | COC(=O)[C](C)CO + [H] | 386.8 |
| acetoxy | COC(=O)C(C)COC(C)=O | COC(=O)[C](C)COC(C)=O + [H] | 387.2 |
| amino | COC(=O)C(C)CN | COC(=O)[C](C)CN + [H] | 387.5 |